# Electron affinities of radicals, calculated (gas phase, 298.15 K, from a machine-learned potential, ±2 kJ/mol)

radical: anion; electron affinity (kJ/mol)
- [CH2]S(=O)(=O)c1cncc(C(C)C)c1: [CH2-]S(=O)(=O)c1cncc(C(C)C)c1; 245.6